## Computed electron affinities of radicals (isolated molecules, 298.15 K, ±0.5 kcal/mol)

radical: anion; electron affinity (kcal/mol)
CC(C)CN[CH]C#N: CC(C)CN[CH-]C#N; 23.7
[NH]C1CCN(S)C(=O)C1: [NH-]C1CCN(S)C(=O)C1; 34.1
CC#CCNC(=O)[CH]F: CC#CCNC(=O)[CH-]F; 34.6
CC(C)C[N]CC#N: CC(C)C[N-]CC#N; 37.1
O=C[C]1CCCC1C=O: O=C[C-]1CCCC1C=O; 45.7
NC1CCN([S])C(=O)C1: NC1CCN([S-])C(=O)C1; 47.3
O=C1CC[C]1CCO: O=C1CC[C-]1CCO; 48.3
[O]CCC1CCC1=O: O=C1CCC1CC[O-]; 50.3
O=C[CH]C=CCF: O=C[CH-]C=CCF; 51.0
[CH2]C(=O)OC1CC1=O: [CH2-]C(=O)OC1CC1=O; 51.0
CC(=O)O[C]1CC1=O: CC(=O)O[C-]1CC1=O; 51.8
O=C1[CH]CC1CCO: O=C1[CH-]CC1CCO; 54.0
CC(C[O])P(C)(C)=O: CC(C[O-])P(C)(C)=O; 58.7
CC#CC[N]C(=O)CF: CC#CC[N-]C(=O)CF; 72.3